Reaction enthalpies from bond strengths, calculated (isolated molecules, 298.15 K, bond dissociation enthalpies in kcal/mol, ±0.5 kcal/mol)

FC(F)n1cccc1 + C → Cn1cccc1 + FCF; broken N-C in FC(F)n1cccc1 85.0, C-H in C 104.7; formed N-C in Cn1cccc1 78.9, C-H in FCF 101.6; ΔH 189.7 - 180.5 = 9.2 kcal/mol